## Conformers, calculated (gas phase, atoms numbered as in the SMILES, hydrogens last, ±0.1 kcal/mol)

### OB(O)[C@H](Br)COC(F)(F)F

conformer	shape	energy above the lowest (kcal/mol)
1	H12-O1-B2-O3 2°; O1-B2-O3-H13 -179°; O1-B2-C4-Br5 -179°; B2-C4-C6-O7 54°; C4-C6-O7-C8 -176°	0.00
2	H12-O1-B2-O3 -1°; O1-B2-O3-H13 -178°; O1-B2-C4-Br5 172°; B2-C4-C6-O7 -176°; C4-C6-O7-C8 99°	0.90
3	H12-O1-B2-O3 1°; O1-B2-O3-H13 -2°; O1-B2-C4-Br5 86°; B2-C4-C6-O7 -62°; C4-C6-O7-C8 -102°	4.29
4	H12-O1-B2-O3 -4°; O1-B2-O3-H13 4°; O1-B2-C4-Br5 -87°; B2-C4-C6-O7 -177°; C4-C6-O7-C8 -175°	4.54
5	H12-O1-B2-O3 -1°; O1-B2-O3-H13 2°; O1-B2-C4-Br5 -4°; B2-C4-C6-O7 54°; C4-C6-O7-C8 -177°	5.90

16
OB(O)[C@H](Br)COC(F)(F)F conformer 1, 0.00 kcal/mol
O 1.5265 1.5780 -0.8526
B 0.1964 1.6686 -0.5958
O -0.3101 2.7524 0.0305
C -0.6660 0.4278 -1.1040
Br -2.5655 0.6674 -0.7110
C -0.1708 -0.8737 -0.5260
O -0.1422 -0.7128 0.9009
C 0.3576 -1.7526 1.5804
F 0.3033 -1.4723 2.8680
F 1.6302 -2.0102 1.2578
F -0.3263 -2.8814 1.3628
H 2.0154 2.3332 -0.5181
H -1.2592 2.6831 0.1687
H -0.6152 0.3548 -2.1891
H -0.8167 -1.7107 -0.7840
H 0.8425 -1.0516 -0.8885

16
OB(O)[C@H](Br)COC(F)(F)F conformer 2, 0.90 kcal/mol
O 0.2980 1.9179 1.5263
B 0.2443 0.6049 1.8712
O 0.5307 0.2210 3.1345
C -0.1782 -0.3922 0.7025
Br 0.0305 -2.2528 1.2650
C 0.6016 -0.1430 -0.5686
O 0.1581 -0.9747 -1.6529
C -0.6800 -0.3951 -2.5168
F -1.0542 -1.2960 -3.4039
F -1.7789 0.0951 -1.9222
F -0.1197 0.6308 -3.1688
H 0.5405 2.4794 2.2662
H 0.4854 -0.7346 3.2399
H -1.2425 -0.2856 0.5001
H 1.6525 -0.3842 -0.4345
H 0.5121 0.9091 -0.8380

16
OB(O)[C@H](Br)COC(F)(F)F conformer 3, 4.29 kcal/mol
O -1.2250 -1.8755 -0.7173
B -0.4244 -0.9873 -1.3649
O -0.5702 -0.5685 -2.6493
C 0.7939 -0.3961 -0.5477
Br 2.2533 -1.6852 -0.7677
C 0.5515 -0.2602 0.9397
O -0.5464 0.6578 1.1387
C -0.1980 1.8910 1.5167
F 0.3835 1.9143 2.7212
F -1.2865 2.6363 1.5676
F 0.6680 2.4669 0.6700
H -1.9438 -2.2457 -1.2300
H -1.2926 -0.9648 -3.1376
H 1.1703 0.5297 -0.9711
H 0.2300 -1.2048 1.3666
H 1.4365 0.0922 1.4651

16
OB(O)[C@H](Br)COC(F)(F)F conformer 4, 4.54 kcal/mol
O -2.6440 1.3064 -1.3277
B -1.3242 1.1712 -1.0372
O -0.2938 1.7423 -1.7206
C -0.9424 0.2585 0.1949
Br -1.0325 1.4750 1.7321
C 0.4256 -0.3550 0.1065
O 0.6033 -1.2121 1.2442
C 1.8226 -1.7447 1.3650
F 1.8316 -2.5332 2.4232
F 2.1728 -2.4733 0.2953
F 2.7769 -0.8205 1.5202
H -2.8550 1.9034 -2.0461
H -0.5404 2.3287 -2.4363
H -1.6934 -0.4994 0.3989
H 1.1995 0.4094 0.0898
H 0.4935 -0.9567 -0.8020

### COC/C=C/C=N/[S@](C)=O

conformer	shape	energy above the lowest (kcal/mol)
1	C1-O2-C3-C4 178°; O2-C3-C4-C5 0°; C4-C5-C6-N7 179°; C6-N7-S8-C9 121°	0.00
2	C1-O2-C3-C4 -69°; O2-C3-C4-C5 127°; C4-C5-C6-N7 180°; C6-N7-S8-C9 122°	0.73
3	C1-O2-C3-C4 81°; O2-C3-C4-C5 10°; C4-C5-C6-N7 178°; C6-N7-S8-C9 122°	0.75
4	C1-O2-C3-C4 -176°; O2-C3-C4-C5 -132°; C4-C5-C6-N7 179°; C6-N7-S8-C9 122°	0.84

### COC/C=C/C=N\[S@](C)=O

conformer	shape	energy above the lowest (kcal/mol)
1	C1-O2-C3-C4 70°; O2-C3-C4-C5 -128°; C4-C5-C6-N7 178°; C6-N7-S8-C9 132°	0.00
2	C1-O2-C3-C4 -178°; O2-C3-C4-C5 -136°; C4-C5-C6-N7 178°; C6-N7-S8-C9 131°	0.12
3	C1-O2-C3-C4 180°; O2-C3-C4-C5 0°; C4-C5-C6-N7 178°; C6-N7-S8-C9 133°	0.16
4	C1-O2-C3-C4 -81°; O2-C3-C4-C5 -5°; C4-C5-C6-N7 -177°; C6-N7-S8-C9 134°	0.19
5	C1-O2-C3-C4 -179°; O2-C3-C4-C5 1°; C4-C5-C6-N7 175°; C6-N7-S8-C9 -95°	3.45

### COC/C=C\C=N/[S@](C)=O

conformer	shape	energy above the lowest (kcal/mol)
1	C1-O2-C3-C4 72°; O2-C3-C4-C5 -126°; C4-C5-C6-N7 180°; C6-N7-S8-C9 132°	0.00
2	C1-O2-C3-C4 -71°; O2-C3-C4-C5 133°; C4-C5-C6-N7 175°; C6-N7-S8-C9 134°	0.08
3	C1-O2-C3-C4 -73°; O2-C3-C4-C5 -24°; C4-C5-C6-N7 177°; C6-N7-S8-C9 133°	0.39
4	C1-O2-C3-C4 69°; O2-C3-C4-C5 47°; C4-C5-C6-N7 -179°; C6-N7-S8-C9 132°	0.43